Conformers of CS(=O)(=O)[C@@H]1CC[C@@H]2SCNC[C@@H]2CCS1, computed (isolated molecules, atoms numbered as in the SMILES, hydrogens last, from a machine-learned potential, ±0.4 kJ/mol)

conformer: shape | ΔE (kJ/mol)
1: C1-S2-C5-C6 -175°; C7 on C8 equatorial; C14 on C13 axial | 0.0
2: C1-S2-C5-C6 -54°; C7 on C8 equatorial; C14 on C13 axial | 9.8
3: C1-S2-C5-C6 75°; C7 on C8 axial; C14 on C13 equatorial | 15.0
4: C1-S2-C5-C6 75°; C7 on C8 equatorial; C14 on C13 axial | 18.1
5: C1-S2-C5-C6 -174° | 19.4